Torsional profiles, computed (isolated molecules, the rest relaxed at each angle, atoms numbered as in the SMILES, hydrogens last, from a machine-learned potential, ±0.004 eV)

C=CC/C=[N+](/C)[O-]

C2-C3-C4-N5 angle (degrees): torsional energy (eV)
-150: 0.007
-120: 0.015
-90: 0.072
-60: 0.005
-30: 0.127
0: 0.200
30: 0.127
60: 0.005
90: 0.072
120: 0.015
150: 0.007
180: 0.001

O=c1ccn(O)cc1

C4-N5-O6-H11 angle (degrees): torsional energy (eV)
-150: 0.112
-120: 0.025
-90: 0.000
-60: 0.048
-30: 0.141
0: 0.191
30: 0.141
60: 0.048
90: 0.000
120: 0.025
150: 0.112
180: 0.191

O=c1cc([C@@H]2CO2)[nH]c(=O)[nH]1

C3-C4-C5-C6 angle (degrees): torsional energy (eV)
-150: 0.040
-120: 0.000
-90: 0.081
-60: 0.135
-30: 0.160
0: 0.200
30: 0.164
60: 0.108
90: 0.134
120: 0.213
150: 0.240
180: 0.171

NC(=O)[C@@H]1C(=O)NC(=O)[C@@H]1[SiH3]

N1-C2-C4-C5 angle (degrees): torsional energy (eV)
-150: 0.292
-120: 0.181
-90: 0.094
-60: 0.010
-30: 0.013
0: 0.105
30: 0.197
60: 0.305
90: 0.407
120: 0.544
150: 0.551
180: 0.380